**Bonds broken and formed (calculated, gas phase, 298.15 K, bond dissociation enthalpies in kcal/mol, ±0.5 kcal/mol)**

CCCC(F)C(=O)O + CCl → CC(F)C(=O)O + CCCCl
Broken: C-C in CCCC(F)C(=O)O 85.4, C-Cl in CCl 83.6
Formed: C-C in CC(F)C(=O)O 85.8, C-Cl in CCCCl 85.1
ΔH = 169.0 - 170.9 = -1.9 kcal/mol

CCCC(F)C1CO1 + C → CC(F)C1CO1 + CCC
Broken: C-C in CCCC(F)C1CO1 90.5, C-H in C 104.7
Formed: C-C in CC(F)C1CO1 91.2, C-H in CCC 101.4
ΔH = 195.2 - 192.6 = 2.6 kcal/mol

COC(=O)CC(F)OC + O → COC(F)CO + COC=O
Broken: C-C in COC(=O)CC(F)OC 95.0, O-H in O 118.6
Formed: C-O in COC(F)CO 96.3, C-H in COC=O 99.4
ΔH = 213.6 - 195.7 = 17.9 kcal/mol

COC(=O)CC(F)S + N → NCC(F)S + COC=O
Broken: C-C in COC(=O)CC(F)S 92.6, N-H in N 107.2
Formed: C-N in NCC(F)S 87.3, C-H in COC=O 99.4
ΔH = 199.8 - 186.7 = 13.1 kcal/mol

COC(F)CCC(C)=O + ClCl → CC(=O)Cl + COC(F)CCCl
Broken: C-C in COC(F)CCC(C)=O 84.6, Cl-Cl in ClCl 57.8
Formed: C-Cl in CC(=O)Cl 84.2, C-Cl in COC(F)CCCl 85.0
ΔH = 142.4 - 169.2 = -26.8 kcal/mol